Computed tautomeric equilibria (gas phase, 298.15 K, ±2 kJ/mol)

tautomer A,tautomer B,ΔH (A to B) (kJ/mol),ΔG (A to B) (kJ/mol)
C=C(O)CNC(=O)C=C(O)OC,COC(=O)CC(=O)NCC(C)=O,-84,-94
COC(O)=CC(=O)NCC(C)=O,COC(=O)CC(=O)NCC(C)=O,-48,-54
COC(=O)CC(O)=NC=C(C)O,COC(=O)CC(=O)NCC(C)=O,-66,-72
COC(O)=CC(O)=NC=C(C)O,COC(=O)CC(=O)NCC(C)=O,-142,-149